# Bonds broken and formed (computed, isolated molecules, 298.15 K, bond dissociation enthalpies in kcal/mol, machine-learned potential, ±0.5 kcal/mol)

NC(=O)c1cc(C2CC2)n[nH]1 + hydrogen fluoride (F) -> Fc1cc(C2CC2)n[nH]1 + formamide (NC=O); broken C-C in NC(=O)c1cc(C2CC2)n[nH]1 109.7, F-H in hydrogen fluoride (F) 136.3; formed C-F in Fc1cc(C2CC2)n[nH]1 128.0, C-H in formamide (NC=O) 93.8; ΔH 246.0 - 221.8 = 24.2 kcal/mol

NC(=O)c1cc(CO)n[nH]1 + hydrogen fluoride (F) -> OCc1cc(F)[nH]n1 + formamide (NC=O); broken C-C in NC(=O)c1cc(CO)n[nH]1 109.4, F-H in hydrogen fluoride (F) 136.3; formed C-F in OCc1cc(F)[nH]n1 128.1, C-H in formamide (NC=O) 93.8; ΔH 245.7 - 221.9 = 23.8 kcal/mol

NC(=O)c1cc(Cl)[nH]n1 + methane (C) -> CNC(=O)c1cc(Cl)[nH]n1 + hydrogen ([H][H]); broken N-H in NC(=O)c1cc(Cl)[nH]n1 115.5, C-H in methane (C) 104.7; formed N-C in CNC(=O)c1cc(Cl)[nH]n1 98.3, H-H in hydrogen ([H][H]) 104.1; ΔH 220.2 - 202.4 = 17.8 kcal/mol

NC(=O)c1cc(O)n[nH]1 + chloromethane (CCl) -> CNC(=O)c1cc(O)n[nH]1 + hydrogen chloride (Cl); broken N-H in NC(=O)c1cc(O)n[nH]1 112.6, C-Cl in chloromethane (CCl) 83.6; formed N-C in CNC(=O)c1cc(O)n[nH]1 95.5, H-Cl in hydrogen chloride (Cl) 103.0; ΔH 196.2 - 198.5 = -2.3 kcal/mol